Computed bonds broken and formed (isolated molecules, 298.15 K, bond dissociation enthalpies in kJ/mol, machine-learned potential, ±2 kJ/mol):

SCC=CCC1CC1 + Cl (hydrogen chloride) → SC(Cl)C=CCC1CC1 + [H][H] (hydrogen)
Broken: C-H in SCC=CCC1CC1 347.1, Cl-H in Cl (hydrogen chloride) 431.1
Formed: C-Cl in SC(Cl)C=CCC1CC1 272.9, H-H in [H][H] (hydrogen) 435.4
ΔH = 778.2 - 708.3 = 69.9 kJ/mol

N#CCC(=O)C(O)C(=O)O + Br (hydrogen bromide) → N#CCBr + O=CC(O)C(=O)O
Broken: C-C in N#CCC(=O)C(O)C(=O)O 325.0, Br-H in Br (hydrogen bromide) 364.7
Formed: C-Br in N#CCBr 242.7, C-H in O=CC(O)C(=O)O 389.5
ΔH = 689.7 - 632.2 = 57.5 kJ/mol

O=C(O)c1noc(S)n1 + O (water) → O=C(O)O + Sc1ncno1
Broken: C-C in O=C(O)c1noc(S)n1 441.1, O-H in O (water) 496.4
Formed: C-O in O=C(O)O 465.2, C-H in Sc1ncno1 496.9
ΔH = 937.5 - 962.1 = -24.6 kJ/mol